## Bond dissociation enthalpy by substituent, calculated (gas phase, 298.15 K, machine-learned potential, ±0.02 eV)

| substituent | molecule | product | bond dissociation enthalpy (eV) |
| --- | --- | --- | --- |
| acetamido | CC(=O)NCC(O)(C#N)C(N)=O | CC(=O)N[CH]C(O)(C#N)C(N)=O + [H] | 4.212 |
| H | CC(O)(C#N)C(N)=O | [CH2]C(O)(C#N)C(N)=O + [H] | 4.511 |
| acetyl | CC(=O)CC(O)(C#N)C(N)=O | CC(=O)[CH]C(O)(C#N)C(N)=O + [H] | 4.118 |
| methyl | CCC(O)(C#N)C(N)=O | C[CH]C(O)(C#N)C(N)=O + [H] | 4.354 |
| benzyl | N#CC(O)(CCc1ccccc1)C(N)=O | N#CC(O)([CH]Cc1ccccc1)C(N)=O + [H] | 4.346 |
| trifluoromethoxy | N#CC(O)(COC(F)(F)F)C(N)=O | N#CC(O)([CH]OC(F)(F)F)C(N)=O + [H] | 4.382 |